Computed conformers of C=C[C@@H](OC(C)=O)S/C=C\c1ccc(C#N)cc1 (gas phase, atoms numbered as in the SMILES, hydrogens last, machine-learned potential, ±0.1 kcal/mol)

{"conformer": "1", "shape": "C1-C2-C3-O4 -6°; C2-C3-O4-C5 -150°; C3-O4-C5-C6 -180°; C2-C3-S8-C9 144°; C3-S8-C9-C10 -168°", "energy_above_the_lowest_kcal_per_mol": 0.00}
{"conformer": "2", "shape": "C1-C2-C3-O4 -5°; C2-C3-O4-C5 -149°; C3-O4-C5-C6 -178°; C2-C3-S8-C9 148°; C3-S8-C9-C10 178°", "energy_above_the_lowest_kcal_per_mol": 0.06}
{"conformer": "3", "shape": "C1-C2-C3-O4 122°; C2-C3-O4-C5 -141°; C3-O4-C5-C6 179°; C2-C3-S8-C9 160°; C3-S8-C9-C10 -177°", "energy_above_the_lowest_kcal_per_mol": 0.75}
{"conformer": "4", "shape": "C1-C2-C3-O4 129°; C2-C3-O4-C5 -148°; C3-O4-C5-C6 -177°; C2-C3-S8-C9 73°; C3-S8-C9-C10 -173°", "energy_above_the_lowest_kcal_per_mol": 1.85}
{"conformer": "5", "shape": "C1-C2-C3-O4 113°; C2-C3-O4-C5 -94°; C3-O4-C5-C6 177°; C2-C3-S8-C9 -65°; C3-S8-C9-C10 173°", "energy_above_the_lowest_kcal_per_mol": 1.87}